Conformers of COC/C(O)=C/[S@@](C)=O (calculated, gas phase, atoms numbered as in the SMILES, hydrogens last, ±0.1 kcal/mol)

conformer  shape                                                                                                     energy above the lowest (kcal/mol)
1          C1-O2-C3-C4 178°; O2-C3-C4-O5 175°; C3-C4-O5-H15 171°; C4-C6-S7-C8 -99°; hydrogen bond O5-H···O9 1.69 Å   0.00
2          C1-O2-C3-C4 84°; O2-C3-C4-O5 -171°; C3-C4-O5-H15 175°; C4-C6-S7-C8 -100°; hydrogen bond O5-H···O9 1.69 Å  0.41
3          C1-O2-C3-C4 -81°; O2-C3-C4-O5 167°; C3-C4-O5-H15 169°; C4-C6-S7-C8 -97°; hydrogen bond O5-H···O9 1.69 Å   0.44
4          C1-O2-C3-C4 -83°; O2-C3-C4-O5 72°; C3-C4-O5-H15 172°; C4-C6-S7-C8 -95°; hydrogen bond O5-H···O9 1.68 Å    2.02
5          C1-O2-C3-C4 64°; O2-C3-C4-O5 -112°; C3-C4-O5-H15 171°; C4-C6-S7-C8 -99°; hydrogen bond O5-H···O9 1.69 Å   2.31